**Isomers, calculated (isolated molecules, 298.15 K)**

C5H8ClNO2 (±0.19 kcal/mol):

{"isomer": "NC[C@H]1C[C@@H](Cl)OC1=O", "delta_h_relative_to_the_lowest_isomer_listed_kcal_per_mol": 2.6}
{"isomer": "NC[C@H]1C[C@H](Cl)OC1=O", "delta_h_relative_to_the_lowest_isomer_listed_kcal_per_mol": 0.0}

C13H11F2N (±0.7 kcal/mol):

{"isomer": "FC(F)c1ccc(Nc2ccccc2)cc1", "delta_h_relative_to_the_lowest_isomer_listed_kcal_per_mol": 7.9}
{"isomer": "Nc1ccc(-c2ccc(C(F)F)cc2)cc1", "delta_h_relative_to_the_lowest_isomer_listed_kcal_per_mol": 0.0}
{"isomer": "FC(F)c1ccc(/C=C/c2ccc[nH]2)cc1", "delta_h_relative_to_the_lowest_isomer_listed_kcal_per_mol": 18.1}
{"isomer": "Cc1ccc(-c2ncccc2C(F)F)cc1", "delta_h_relative_to_the_lowest_isomer_listed_kcal_per_mol": 5.6}
{"isomer": "FC(F)c1cccc(Cc2ccncc2)c1", "delta_h_relative_to_the_lowest_isomer_listed_kcal_per_mol": 8.9}
{"isomer": "FC(F)c1ccccc1Nc1ccccc1", "delta_h_relative_to_the_lowest_isomer_listed_kcal_per_mol": 6.8}
{"isomer": "FC(F)c1cccnc1Cc1ccccc1", "delta_h_relative_to_the_lowest_isomer_listed_kcal_per_mol": 7.9}
{"isomer": "Cc1ccc(-c2cccnc2C(F)F)cc1", "delta_h_relative_to_the_lowest_isomer_listed_kcal_per_mol": 7.0}

C12H11F3N2O (±0.8 kcal/mol):

{"isomer": "CN(C)c1cc(-c2ccc(C(F)(F)F)cc2)no1", "delta_h_relative_to_the_lowest_isomer_listed_kcal_per_mol": 49.9}
{"isomer": "FC(F)(F)O[C@H]1CCCc2cc3[nH]cnc3cc21", "delta_h_relative_to_the_lowest_isomer_listed_kcal_per_mol": 0.0}
{"isomer": "CN(C)c1cc(-c2ccc(C(F)(F)F)cc2)on1", "delta_h_relative_to_the_lowest_isomer_listed_kcal_per_mol": 50.5}